Calculated tautomeric equilibria (gas phase, 298.15 K, from a machine-learned potential, ±0.4 kcal/mol):

tautomer A: tautomer B | ΔH (A to B) (kcal/mol) | ΔG (A to B) (kcal/mol)
- CS(=O)C1COC1=O: CS(=O)C1=C(O)OC1 | 27.3 | 27.2